Calculated geometry and vibrations (isolated molecules, Å, at the energy minimum):

O/N=C/[C@@]1(NO)c2oncc2[C@H]1C#Cc1ccnnc1, C12H9N5O3:

Vibrational wavenumbers, cm⁻¹: 24, 28, 31, 53, 75, 96, 116, 131, 156, 174, 202, 230, 271, 288, 338, 355, 367, 375, 376, 405, 423, 433, 510, 534, 553, 578, 619, 635, 675, 701, 748, 762, 766, 798, 808, 822, 868, 891, 899, 960, 964, 965, 993, 994, 998, 1022, 1041, 1064, 1074, 1111, 1118, 1171, 1186, 1193, 1262, 1288, 1289, 1314, 1331, 1368, 1378, 1383, 1402, 1445, 1468, 1480, 1497, 1576, 1626, 1674, 1696, 2295, 3110, 3144, 3183, 3194, 3214, 3257, 3511, 3829, 3834
Zero-point energy: 5.580 eV
Entropy at 298.15 K (vibrations below 60 cm^-1 counted as 60): 567.4 J/(mol K)
Rotational constants (GHz): 0.595, 0.183, 0.161

29
O/N=C/[C@@]1(NO)c2oncc2[C@H]1C#Cc1ccnnc1
O -0.6245 -1.9290 -2.6200
N -1.3923 -1.7255 -1.4742
C -0.6660 -1.7648 -0.4316
C -1.2893 -1.4707 0.8959
N -2.6968 -1.7543 0.8604
O -3.3255 -1.1245 1.9770
C -0.5146 -1.9884 2.0936
O -0.1031 -3.0359 2.8032
N 0.7301 -2.4862 3.8148
C 0.7607 -1.1809 3.6443
C -0.0466 -0.8192 2.5325
C -0.7952 -0.0088 1.4754
C -0.0338 0.7910 0.5371
C 0.5767 1.3811 -0.3238
C 1.2717 2.0099 -1.3977
C 1.9028 3.2355 -1.2894
C 2.5363 3.7233 -2.4289
N 2.5661 3.0868 -3.5967
N 1.9590 1.9025 -3.7055
C 1.3396 1.3839 -2.6538
H -1.2790 -1.9175 -3.3228
H 0.4047 -1.9377 -0.4850
H -3.0989 -1.3192 0.0372
H -3.7089 -1.8659 2.4512
H 1.3557 -0.6022 4.3304
H -1.6542 0.5299 1.8687
H 1.9054 3.7914 -0.3639
H 3.0496 4.6744 -2.4165
H 0.8706 0.4210 -2.8115

O/N=C\[C@@]1(NO)c2oncc2[C@@H]1C#Cc1ccnnc1, C12H9N5O3:

Vibrational wavenumbers, cm⁻¹: 14, 26, 30, 58, 80, 97, 118, 125, 137, 191, 210, 231, 269, 282, 309, 336, 370, 376, 406, 419, 483, 501, 542, 544, 551, 594, 618, 652, 674, 700, 712, 761, 781, 795, 802, 849, 872, 883, 893, 926, 934, 952, 964, 996, 998, 1022, 1050, 1066, 1077, 1111, 1128, 1171, 1188, 1194, 1219, 1292, 1311, 1324, 1340, 1363, 1375, 1377, 1385, 1408, 1468, 1482, 1499, 1575, 1625, 1676, 1698, 2302, 3090, 3194, 3197, 3201, 3213, 3257, 3495, 3817, 3840
Zero-point energy: 5.585 eV
Entropy at 298.15 K (vibrations below 60 cm^-1 counted as 60): 565.4 J/(mol K)
Rotational constants (GHz): 0.601, 0.187, 0.165

29
O/N=C\[C@@]1(NO)c2oncc2[C@@H]1C#Cc1ccnnc1
O -0.7844 2.2825 1.9725
N -0.2835 3.5119 1.5186
C 0.2249 3.3912 0.3558
C 0.2988 2.1098 -0.4288
N -1.0371 1.7748 -0.8705
O -0.9858 0.6349 -1.7349
C 1.3728 2.0492 -1.4903
O 1.8447 2.5169 -2.6417
N 3.0653 1.8133 -2.8454
C 3.2349 1.0024 -1.8220
C 2.1465 1.1278 -0.9168
C 1.2336 0.9785 0.3027
C 0.5821 -0.2924 0.5348
C -0.0180 -1.3242 0.7212
C -0.7463 -2.5380 0.8801
C -1.5710 -3.0361 -0.1140
C -2.2358 -4.2284 0.1542
N -2.1250 -4.9047 1.2953
N -1.3318 -4.4277 2.2567
C -0.6710 -3.2946 2.0592
H -1.1227 2.5024 2.8437
H 0.6241 4.3033 -0.0658
H -1.5622 1.4595 -0.0600
H -1.2965 0.9981 -2.5681
H 4.1190 0.3876 -1.8160
H 1.6590 1.3639 1.2280
H -1.6913 -2.5164 -1.0532
H -2.8955 -4.6755 -0.5761
H -0.0478 -2.9696 2.8807

O/N=C\[C@@]1(NO)c2oncc2[C@H]1C#Cc1ccnnc1, C12H9N5O3:

Vibrational wavenumbers, cm⁻¹: 16, 25, 31, 58, 84, 102, 120, 123, 146, 190, 211, 237, 261, 290, 318, 347, 362, 375, 392, 410, 489, 504, 534, 541, 556, 586, 617, 640, 674, 692, 742, 762, 784, 803, 816, 850, 871, 873, 892, 928, 941, 951, 966, 995, 997, 1024, 1048, 1066, 1074, 1112, 1118, 1171, 1182, 1194, 1237, 1282, 1310, 1324, 1338, 1361, 1376, 1378, 1383, 1407, 1470, 1481, 1516, 1574, 1624, 1680, 1698, 2299, 3108, 3192, 3197, 3201, 3208, 3258, 3520, 3827, 3840
Zero-point energy: 5.590 eV
Entropy at 298.15 K (vibrations below 60 cm^-1 counted as 60): 563.7 J/(mol K)
Rotational constants (GHz): 0.639, 0.183, 0.160

29
O/N=C\[C@@]1(NO)c2oncc2[C@H]1C#Cc1ccnnc1
O 0.1215 0.8968 -2.4937
N 0.8749 -0.2695 -2.3062
C 0.1748 -1.1976 -1.7813
C -1.2685 -1.0968 -1.3717
N -2.0769 -0.8511 -2.5445
O -3.4153 -0.5696 -2.1258
C -1.7689 -2.2016 -0.4667
O -2.0832 -3.4868 -0.3252
N -2.5246 -3.6060 1.0219
C -2.4510 -2.4131 1.5746
C -1.9657 -1.4703 0.6289
C -1.5306 -0.1657 -0.0412
C -0.3741 0.4995 0.5229
C 0.6272 1.0053 0.9728
C 1.8198 1.5980 1.4784
C 3.0485 1.4334 0.8624
C 4.1417 2.0592 1.4532
N 4.0726 2.7956 2.5595
N 2.8901 2.9574 3.1568
C 1.8110 2.3849 2.6403
H 0.7680 1.5126 -2.8466
H 0.7099 -2.1219 -1.6136
H -1.7577 0.0131 -2.9672
H -3.9184 -1.2843 -2.5231
H -2.7498 -2.3217 2.6050
H -2.3470 0.5262 -0.2368
H 3.1522 0.8429 -0.0365
H 5.1311 1.9723 1.0265
H 0.8887 2.5589 3.1770